Acidities, calculated (isolated molecules, 298.15 K, ±2 kJ/mol)

O=[N+]([O-])N1CCOC(O)C1:

ion formed: atom; deprotonation enthalpy (kJ/mol)
O=[N+]([O-])N1CCOC([O-])C1: O; 1465

CC(C)C1CC(=O)N(c2ccccc2)C1:

CC(C)C1[CH-]C(=O)N(c2ccccc2)C1: C; 1527

O=C(O)N1CCNCC1:

O=C([O-])N1CCNCC1: O; 1439
O=C(O)N1CC[N-]CC1: N; 1595

CC(=O)OCNC(=O)CN:

CC(=O)OC[N-]C(=O)CN: N; 1471
[CH2-]C(=O)OCNC(=O)CN: C; 1512
CC(=O)OCNC(=O)[CH-]N: C; 1546

NCc1ccnc(CN)c1:

[NH-]Cc1ccnc(CN)c1: N; 1605
[NH-]Cc1cc(CN)ccn1: N; 1626